Tautomeric equilibria, calculated (gas phase, 298.15 K, machine-learned potential, ±0.6 kcal/mol)

| tautomer A | tautomer B | ΔH (A to B) (kcal/mol) | ΔG (A to B) (kcal/mol) | B at equilibrium (%) |
| --- | --- | --- | --- | --- |
| C=C(O)c1ccc(Cl)cc1C(F)(F)F | CC(=O)c1ccc(Cl)cc1C(F)(F)F | -10.2 | -10.6 | >99 |
| CCCC(O)=CN(C)C | CCCC(=O)CN(C)C | -5.5 | -5.4 | >99 |
| CCC=C(O)CN(C)C | CCCC(=O)CN(C)C | -6.9 | -7.0 | >99 |
| N=c1[nH]c(=O)[nH]cc1-c1ccncc1 | Nc1nc(=O)[nH]cc1-c1ccncc1 | -1.1 | -1.1 | 87 |
| N=C1N=C(O)N=CC1=C1C=CNC=C1 | Nc1nc(=O)[nH]cc1-c1ccncc1 | -29.6 | -30.0 | >99 |
| N=c1nc(O)[nH]cc1-c1ccncc1 | Nc1nc(=O)[nH]cc1-c1ccncc1 | -15.7 | -15.8 | >99 |
| N=C1NC(=O)N=CC1=C1C=CNC=C1 | Nc1nc(=O)[nH]cc1-c1ccncc1 | -21.7 | -21.8 | >99 |
| C#Cc1cc(CC)cc(C(=N)O)c1 | C#Cc1cc(CC)cc(C(N)=O)c1 | -11.5 | -11.8 | >99 |